Heats of reaction (calculated, gas phase, 298.15 K, ±0.6 kcal/mol):

reaction: type, ΔH (kcal/mol), Gibbs energy of reaction (kcal/mol), log10 K
- C=CC=CC(=O)CC + C#N (hydrogen cyanide) ⇌ C=CC=CC(O)(C#N)CC: addition of hydrogen cyanide to the carbonyl group, -8.8, 2.6, -1.9
- C=CC=CC(=O)CC + C=CC=C (1,3-butadiene) ⇌ CCC(=O)C=CC1CC=CCC1: Diels-Alder reaction with 1,3-butadiene, -35.8, -21.4, 15.7
- C=CC=CC(=O)CC=C + BrBr (bromine) ⇌ C=CCC(=O)C(Br)C(Br)C=C: addition of bromine to the C=C bond, -20.2, -8.5, 6.2
- C=CC=CC(=O)CC=C + [H][H] (hydrogen) ⇌ C=CCCC(=O)CC=C: hydrogenation of the C=C bond, -23.6, -14.9, 10.9
- C=CCC(=O)C=CCC + Br (hydrogen bromide) ⇌ CCC=CC(=O)CC(C)Br: addition of hydrogen bromide to the C=C bond, -20.4, -9.3, 6.8
- C=CCC(=O)C=CCC + O (water) ⇌ C=CCC(O)(O)C=CCC: hydration of the carbonyl group, -4.8, 7.2, -5.3
- C=CCC(=O)C=CCN + Cl (hydrogen chloride) ⇌ C=CCC(=O)C(Cl)CCN: addition of hydrogen chloride to the C=C bond, -11.9, -0.9, 0.7
- C=CCC(=O)C=CCN + O (water) ⇌ C=CCC(O)(O)C=CCN: hydration of the carbonyl group, -4.7, 7.3, -5.4
- C=CCC=CC(=O)CC + O (water) ⇌ C=CCC=CC(O)(O)CC: hydration of the carbonyl group, -2.6, 9.3, -6.8
- C=CCC=CC(=O)CC + C#N (hydrogen cyanide) ⇌ C=CCC=CC(O)(C#N)CC: addition of hydrogen cyanide to the carbonyl group, -9.2, 2.4, -1.8
- CC(=O)C=CB(O)O + Br (hydrogen bromide) ⇌ CC(=O)C(Br)CB(O)O: addition of hydrogen bromide to the C=C bond, -13.0, -2.3, 1.7
- CC(=O)C=CB(O)O + Br (hydrogen bromide) ⇌ CC(=O)CC(Br)B(O)O: addition of hydrogen bromide to the C=C bond, -12.6, -3.0, 2.2